Conformers, computed (gas phase, atoms numbered as in the SMILES, hydrogens last, ±0.4 kJ/mol)

CO[C@]1(SCCOc2csnn2)C[C@@H]2CC[C@@H](O)[C@H]2C1:

conformer	shape	energy above the lowest (kJ/mol)
1	C1-O2-C3-S4 61°; O2-C3-S4-C5 71°; C3-S4-C5-C6 -70°; S4-C5-C6-O7 -175°; C5-C6-O7-C8 -80°	0.00
2	C1-O2-C3-S4 62°; O2-C3-S4-C5 65°; C3-S4-C5-C6 -78°; S4-C5-C6-O7 -176°; C5-C6-O7-C8 -177°	4.44
3	C1-O2-C3-S4 -53°; O2-C3-S4-C5 -51°; C3-S4-C5-C6 147°; S4-C5-C6-O7 -178°; C5-C6-O7-C8 77°	7.55
4	C1-O2-C3-S4 58°; O2-C3-S4-C5 55°; C3-S4-C5-C6 98°; S4-C5-C6-O7 180°; C5-C6-O7-C8 -80°	8.68
5	C1-O2-C3-S4 61°; O2-C3-S4-C5 60°; C3-S4-C5-C6 -174°; S4-C5-C6-O7 179°; C5-C6-O7-C8 178°	10.65

CC(=O)/C=C\C(=O)Cc1ccc(N)cc1:

conformer	shape	energy above the lowest (kJ/mol)
1	C1-C2-C4-C5 -160°; C4-C5-C6-O7 -122°; C5-C6-C8-C9 18°; C6-C8-C9-C10 -112°; C11-C12-N13-H25 -156°	0.00
2	C1-C2-C4-C5 -79°; C4-C5-C6-O7 -3°; C5-C6-C8-C9 -68°; C6-C8-C9-C10 114°; C11-C12-N13-H25 26°	0.47
3	C1-C2-C4-C5 -77°; C4-C5-C6-O7 -6°; C5-C6-C8-C9 -66°; C6-C8-C9-C10 119°; C11-C12-N13-H25 27°	0.55
4	C1-C2-C4-C5 -75°; C4-C5-C6-O7 -7°; C5-C6-C8-C9 -67°; C6-C8-C9-C10 110°; C11-C12-N13-H25 -27°	0.74

Cc1nnncc1C=O:

conformer	shape	energy above the lowest (kJ/mol)
1	C6-C7-C8-O9 -179°	0.00
2	C6-C7-C8-O9 0°	3.25

OB(O)[C@H]1C[C@@H]1c1ccco1:

conformer	shape	energy above the lowest (kJ/mol)
1	H12-O1-B2-O3 0°; O1-B2-O3-H13 -180°; O1-B2-C4-C5 -30°; C5-C6-C7-C8 148°	0.00
2	H12-O1-B2-O3 0°; O1-B2-O3-H13 -180°; O1-B2-C4-C5 148°; C5-C6-C7-C8 19°	8.96
3	H12-O1-B2-O3 0°; O1-B2-O3-H13 0°; O1-B2-C4-C5 -33°; C5-C6-C7-C8 -87°	15.16

CCC(=O)Nc1ccccc1:

conformer	shape	energy above the lowest (kJ/mol)
1	C1-C2-C3-O4 1°; C2-C3-N5-C6 -180°; C3-N5-C6-C7 180°	0.00
2	C1-C2-C3-O4 21°; C2-C3-N5-C6 -176°; C3-N5-C6-C7 178°	0.04
3	C1-C2-C3-O4 -67°; C2-C3-N5-C6 -1°; C3-N5-C6-C7 -49°	12.83
4	C1-C2-C3-O4 0°; C2-C3-N5-C6 0°; C3-N5-C6-C7 0°	15.56

C[C@]12Sc3[nH]nnc3C[C@H]1CCN[C@H]2O:

conformer	shape	energy above the lowest (kJ/mol)
1	N13-C14-O15-H29 42°; C1 on C2 equatorial; S3 on C2 axial; C9 on C10 equatorial; O15 on C14 equatorial	0.00
2	N13-C14-O15-H29 -34°	13.19
3	N13-C14-O15-H29 -48°; C1 on C2 axial; S3 on C2 equatorial; C9 on C10 axial; O15 on C14 axial	16.10
4	N13-C14-O15-H29 178°; C1 on C2 axial; S3 on C2 equatorial; C9 on C10 axial; O15 on C14 axial	21.72